## Calculated geometry (isolated molecules, Å, at the energy minimum)

### CCc1c(OC(=O)c2noc(NC(C)=O)n2)n[nH]c1C, C11H13N5O4

Rotational constants (GHz): 0.974, 0.131, 0.130

33
C11H13N5O4
C -0.74 0.82 -3.12
C -0.18 -0.56 -2.75
C -1.18 -1.41 -2.03
C -1.70 -1.21 -0.74
O -1.42 -0.16 0.11
C -0.20 -0.20 0.69
O 0.62 -1.06 0.57
C 0.01 1.02 1.52
N -0.79 2.05 1.47
O -0.19 2.95 2.37
C 0.90 2.32 2.85
N 1.62 3.03 3.76
C 2.80 2.67 4.43
C 3.39 1.32 4.14
O 3.27 3.47 5.20
N 1.09 1.13 2.37
N -2.58 -2.11 -0.37
N -2.65 -2.92 -1.44
C -1.84 -2.54 -2.46
C -1.77 -3.30 -3.74
H -1.59 0.72 -3.79
H 0.02 1.43 -3.60
H -1.08 1.35 -2.23
H 0.15 -1.07 -3.65
H 0.70 -0.44 -2.12
H 1.28 3.94 4.00
H 2.68 0.53 4.37
H 4.29 1.22 4.74
H 3.62 1.22 3.08
H -3.27 -3.71 -1.41
H -2.66 -3.13 -4.35
H -0.90 -2.98 -4.31
H -1.68 -4.37 -3.56

### N[C@@H](CS)CC(F)(F)F, C4H8F3NS

Rotational constants (GHz): 3.265, 0.577, 0.554

17
C4H8F3NS
N -0.50 1.46 -0.48
C -0.17 0.04 -0.34
C 0.65 -0.39 -1.55
S -0.23 -0.22 -3.13
C 0.68 -0.17 0.91
C -0.11 -0.15 2.19
F -1.05 -1.11 2.21
F -0.75 1.02 2.39
F 0.68 -0.35 3.25
H -1.09 1.77 0.27
H -1.00 1.59 -1.35
H -1.05 -0.60 -0.28
H 1.53 0.24 -1.65
H 0.98 -1.43 -1.44
H -1.16 -1.16 -2.89
H 1.44 0.60 0.98
H 1.16 -1.15 0.88

### COC(=O)CCc1c[nH]c(CN[C@@H]2CCOC2)n1, C12H19N3O3

Rotational constants (GHz): 0.942, 0.145, 0.137

37
C12H19N3O3
C -3.56 -4.40 -1.07
O -2.15 -4.34 -1.32
C -1.39 -4.25 -0.21
O -1.86 -4.22 0.90
C 0.07 -4.25 -0.55
C 0.91 -3.62 0.56
C 0.70 -2.15 0.64
C 0.06 -1.42 1.60
N 0.12 -0.11 1.17
C 0.78 -0.11 -0.01
C 0.98 1.15 -0.78
N 1.18 2.28 0.13
C 1.19 3.57 -0.55
C 1.67 4.65 0.41
C 0.41 4.94 1.21
O -0.65 4.84 0.27
C -0.23 4.04 -0.84
N 1.15 -1.31 -0.37
H -3.89 -3.51 -0.54
H -4.02 -4.46 -2.05
H -3.80 -5.28 -0.48
H 0.36 -5.30 -0.70
H 0.22 -3.73 -1.49
H 0.66 -4.08 1.51
H 1.96 -3.82 0.36
H -0.42 -1.71 2.52
H -0.20 0.71 1.64
H 1.82 1.00 -1.48
H 0.10 1.36 -1.39
H 2.07 2.15 0.60
H 1.79 3.54 -1.47
H 2.51 4.32 1.02
H 1.98 5.54 -0.15
H 0.28 4.20 2.00
H 0.39 5.94 1.64
H -0.27 4.65 -1.74
H -0.92 3.20 -0.96

### COC(=O)[C@@]1(Br)CCO[C@@H]2S[C@H](NN)C[C@]21CO, C10H17BrN2O4S

Rotational constants (GHz): 0.406, 0.270, 0.243

35
C10H17BrN2O4S
C -3.45 0.38 -1.91
O -2.04 0.56 -1.72
C -1.71 1.25 -0.63
O -2.52 1.72 0.14
C -0.21 1.38 -0.41
Br 0.60 1.78 -2.17
C 0.09 2.60 0.49
C -0.15 2.34 1.98
O 0.47 1.13 2.42
C -0.08 0.08 1.67
S 0.36 -1.54 2.34
C 0.37 -2.33 0.69
N 1.67 -2.97 0.51
N 1.74 -3.53 -0.80
C -0.05 -1.24 -0.31
C 0.42 0.11 0.21
C 1.97 0.20 0.20
O 2.57 -0.48 -0.89
H -3.87 -0.19 -1.08
H -3.94 1.34 -1.96
H -3.54 -0.17 -2.84
H 1.13 2.88 0.35
H -0.52 3.44 0.17
H 0.30 3.14 2.57
H -1.22 2.29 2.19
H -1.17 0.17 1.68
H -0.36 -3.13 0.68
H 2.40 -2.28 0.63
H 2.32 -4.35 -0.75
H 2.18 -2.87 -1.43
H -1.14 -1.25 -0.36
H 0.32 -1.48 -1.31
H 2.29 1.24 0.20
H 2.35 -0.25 1.11
H 2.40 0.03 -1.68

### COC(=O)[C@@]1(Br)CCO[C@H]2S[C@@H](NN)C[C@]21CO, C10H17BrN2O4S

Rotational constants (GHz): 0.437, 0.261, 0.233

35
C10H17BrN2O4S
C 3.72 0.60 1.02
O 2.30 0.78 1.11
C 1.64 -0.30 1.54
O 2.18 -1.33 1.86
C 0.12 -0.07 1.51
Br -0.58 -0.91 3.15
C -0.25 1.41 1.58
C -1.73 1.61 1.38
O -2.11 1.09 0.11
C -1.94 -0.31 0.04
S -2.35 -0.82 -1.64
C -0.61 -0.53 -2.27
N -0.47 0.54 -3.21
N -1.00 1.80 -2.83
C 0.26 -0.33 -1.02
C -0.48 -0.77 0.25
C -0.42 -2.32 0.41
O -0.36 -3.03 -0.81
H 4.11 1.55 0.68
H 4.13 0.33 1.99
H 3.95 -0.19 0.31
H 0.29 1.95 0.80
H 0.07 1.81 2.54
H -2.31 1.12 2.17
H -1.98 2.66 1.36
H -2.61 -0.81 0.74
H -0.33 -1.45 -2.79
H -0.89 0.29 -4.09
H -1.78 1.67 -2.19
H -0.28 2.31 -2.33
H 1.19 -0.89 -1.14
H 0.51 0.73 -0.96
H -1.27 -2.64 1.01
H 0.49 -2.58 0.95
H -1.21 -2.94 -1.23

### CC/C=C/N(C)CC(F)(F)F, C7H12F3N

Rotational constants (GHz): 1.847, 0.551, 0.494

23
C7H12F3N
C 0.19 -3.12 1.35
C -0.97 -2.33 0.76
C -0.73 -0.85 0.80
C -0.71 -0.09 -0.30
N -0.55 1.29 -0.36
C -0.27 1.98 0.88
C -0.02 1.84 -1.57
C 1.48 1.68 -1.75
F 2.17 2.28 -0.78
F 1.85 0.40 -1.77
F 1.87 2.23 -2.91
H 0.37 -2.83 2.39
H -0.01 -4.19 1.34
H 1.11 -2.93 0.80
H -1.88 -2.57 1.31
H -1.14 -2.64 -0.27
H -0.56 -0.41 1.78
H -0.85 -0.55 -1.27
H -1.09 1.81 1.58
H -0.21 3.05 0.68
H 0.66 1.66 1.35
H -0.23 2.91 -1.61
H -0.49 1.37 -2.43